Geometry (computed, isolated molecules, Å, at the energy minimum)

19
C4H8N6O
O 3.240 2.270 -2.725
N -1.612 0.686 -0.457
C 1.266 1.800 -1.945
N 0.550 0.084 -0.377
H 4.125 1.913 -2.621
C -2.233 -1.082 1.641
N 2.482 1.436 -1.902
N 0.311 1.114 -1.195
H 0.919 -2.022 0.898
H 0.496 -1.180 2.396
C -0.680 -0.172 0.059
H 0.872 2.622 -2.525
C 0.112 -1.819 1.594
H -2.499 -2.066 2.019
H -3.022 -0.723 0.989
N -0.960 1.486 -1.250
N -0.995 -1.199 0.892
H -0.235 -2.756 2.023
H -2.136 -0.393 2.487
SMILES: CN(C)c1nnn(/C=N/O)n1

19
C4H8N6O
N 0.204 0.774 0.389
C -0.824 -2.257 -1.336
O 1.757 2.666 1.503
C 1.386 -1.171 -1.215
H -1.881 -2.017 -1.364
N -1.931 0.876 1.028
N -1.835 -0.120 0.192
N -0.723 1.402 1.134
H 1.808 -1.701 -0.355
H -0.528 -2.686 -2.290
H 1.623 -1.722 -2.121
H -1.346 2.846 2.496
N -0.055 -1.043 -1.120
H -0.650 -2.994 -0.546
C -0.471 2.500 1.973
C -0.530 -0.167 -0.202
N 0.639 3.098 2.165
H 1.839 -0.186 -1.275
H 1.519 1.900 0.945
SMILES: CN(C)c1nnn(/C=N\O)n1

15
C3H7N5
N 1.416 2.577 -0.441
H -0.806 -2.336 0.150
C -1.819 0.066 0.004
N 0.203 1.957 -0.407
N -0.447 -0.342 -0.260
N 2.380 1.743 -0.325
H -2.049 0.943 -0.591
H 0.885 -1.952 -0.098
C 0.466 0.671 -0.276
H -1.974 0.309 1.059
C -0.040 -1.592 0.350
H 0.093 -1.508 1.434
H -2.480 -0.750 -0.278
N 1.802 0.518 -0.210
H 2.370 -0.301 -0.110
SMILES: CN(C)c1nnn[nH]1

30
C9H14N4O2S
C 1.142 -0.048 1.423
C -2.842 1.233 0.355
H -3.555 1.188 -0.467
C 1.740 0.640 -1.391
H -3.829 -0.442 2.297
N -0.015 -1.088 3.126
O 2.250 -0.641 -1.645
H 1.799 1.261 -2.287
H 2.227 -2.253 -2.798
S -0.040 0.673 -0.992
H -4.385 -0.804 0.646
H 0.661 -0.305 -3.964
H 2.167 2.219 -0.028
H 0.604 -1.660 -2.323
C 2.555 1.227 -0.256
C 2.521 0.326 0.967
H -1.991 1.827 0.041
N -1.166 -0.897 2.497
C -3.539 -0.858 1.329
H -3.316 1.733 1.206
C 1.603 -1.377 -2.658
N 1.107 -0.631 2.640
H 3.061 -0.597 0.756
H 3.026 0.799 1.808
C -0.010 0.117 0.674
O 1.537 -0.684 -3.871
C -1.203 -0.275 1.317
N -2.440 -0.121 0.721
H 3.585 1.336 -0.597
H -3.255 -1.895 1.475
SMILES: CN(C)c1nnnc2c1S[C@H](OCO)CC2

45
C15H21BFN5O2
N -0.202 -1.068 -2.073
N 1.783 2.532 1.789
H -0.949 -2.901 2.993
F -2.503 0.430 -1.859
H -3.557 -2.273 1.989
H 4.247 0.103 0.491
H -2.735 -0.614 0.444
C 1.431 1.788 0.752
H -0.362 -2.487 0.102
C -1.830 3.354 0.090
C 0.090 1.842 0.236
H -1.851 -1.468 3.433
H 1.632 1.169 -1.735
C -1.447 -2.022 2.587
C -2.420 2.497 -0.798
B 0.742 -1.939 -2.657
C 3.665 0.910 0.933
C -1.798 1.271 -1.071
N 0.964 3.492 2.271
H -0.663 -0.098 1.957
H -2.707 -2.057 -0.572
C -2.293 -1.607 0.329
H 0.581 -1.339 2.037
H -3.378 2.704 -1.251
H -2.297 4.274 0.405
H 3.275 1.787 -1.509
C 2.576 0.993 -1.230
H 2.967 0.033 -1.559
H 3.490 0.705 1.984
C -0.771 -1.493 0.317
C -0.462 -1.157 1.777
N 2.398 0.974 0.220
H -0.222 -2.270 -4.346
H -2.473 -3.496 1.354
C -0.579 0.870 -0.570
C -0.096 -0.566 -0.711
O 0.586 -2.515 -3.897
H 4.224 1.846 0.856
N -0.115 3.814 1.653
O 1.896 -2.229 -1.968
C -2.557 -2.435 1.590
H -1.103 -0.944 -2.500
C -0.580 3.008 0.643
H 2.448 -2.830 -2.471
H 0.957 -0.589 -0.455
SMILES: CN(C)c1nnnc2ccc(F)c([C@H](NB(O)O)C3CCCC3)c12